**Conformers (calculated, isolated molecules, atoms numbered as in the SMILES, hydrogens last, machine-learned potential, ±0.1 kcal/mol)**

**O=C(O)[C@@H]1N[C@H]1NO**

| conformer | shape | energy above the lowest (kcal/mol) |
| --- | --- | --- |
| 1 | O1-C2-O3-H9 1°; O1-C2-C4-N5 19°; N5-C6-N7-O8 139°; C6-N7-O8-H14 125° | 0.00 |
| 2 | O1-C2-O3-H9 0°; O1-C2-C4-N5 19°; N5-C6-N7-O8 -90°; C6-N7-O8-H14 109° | 0.67 |
| 3 | O1-C2-O3-H9 1°; O1-C2-C4-N5 19°; N5-C6-N7-O8 29°; C6-N7-O8-H14 -41°; hydrogen bond O8-H···N5 2.14 Å | 0.70 |
| 4 | O1-C2-O3-H9 0°; O1-C2-C4-N5 19°; N5-C6-N7-O8 177°; C6-N7-O8-H14 -120° | 0.97 |
| 5 | O1-C2-O3-H9 175°; O1-C2-C4-N5 -177°; N5-C6-N7-O8 -98°; C6-N7-O8-H14 123°; hydrogen bond O3-H···N5 1.99 Å | 1.95 |

**C=C[C@@H](OC(C)=N)C(N)=O**

| conformer | shape | energy above the lowest (kcal/mol) |
| --- | --- | --- |
| 1 | C1-C2-C3-O4 115°; C2-C3-O4-C5 -148°; C3-O4-C5-C6 172°; C2-C3-C8-N9 162°; C3-C8-N9-H19 11°; hydrogen bond N9-H···N7 2.10 Å | 0.00 |
| 2 | C1-C2-C3-O4 5°; C2-C3-O4-C5 -155°; C3-O4-C5-C6 178°; C2-C3-C8-N9 -106°; C3-C8-N9-H19 2° | 0.44 |
| 3 | C1-C2-C3-O4 12°; C2-C3-O4-C5 -145°; C3-O4-C5-C6 172°; C2-C3-C8-N9 176°; C3-C8-N9-H19 -179°; hydrogen bond N9-H···N7 2.08 Å | 0.52 |
| 4 | C1-C2-C3-O4 133°; C2-C3-O4-C5 -161°; C3-O4-C5-C6 177°; C2-C3-C8-N9 -94°; C3-C8-N9-H19 -13° | 1.40 |
| 5 | C1-C2-C3-O4 -135°; C2-C3-O4-C5 -148°; C3-O4-C5-C6 176°; C2-C3-C8-N9 145°; C3-C8-N9-H19 170°; hydrogen bond N9-H···N7 2.17 Å | 2.02 |